Electron affinities of radicals, computed (gas phase, 298.15 K, machine-learned potential, ±0.5 kcal/mol)

radical: anion, electron affinity (kcal/mol)
CN(C)C(CC#N)C[CH]C#N: CN(C)C(CC#N)C[CH-]C#N, 39.9
CN(C)C([CH]C#N)CCC#N: CN(C)C([CH-]C#N)CCC#N, 50.1
[NH]c1cc(C(=O)O)no1: [NH-]c1cc(C(=O)O)no1, 63.9
C=CCCN(C)C=CB([O])O: C=CCCN(C)C=CB([O-])O, 66.2
CCCC(C)(C)C([NH])=O: CCCC(C)(C)C([NH-])=O, 67.8
[C]#CC(C)F: [C-]#CC(C)F, 75.5
Nc1cc(C([O])=O)no1: Nc1cc(C(=O)[O-])no1, 86.9